## Bond dissociation enthalpies, computed (isolated molecules, 298.15 K, machine-learned potential, ±2 kJ/mol)

### C=Cc1cc(C(C)=O)[nH]n1

| bond | radicals formed | bond dissociation enthalpy (kJ/mol) |
| --- | --- | --- |
| C-C | C=Cc1cc([C]=O)[nH]n1 + [CH3] | 369 |
| C-H | [CH2]C(=O)c1cc(C=C)n[nH]1 + [H] | 403 |
| N-H | C=CC1=N[N]C(C(C)=O)=C1 + [H] | 430 |
| C-C | C=Cc1c[c][nH]n1 + C[C]=O | 447 |
| C-H | C=[C]c1cc(C(C)=O)[nH]n1 + [H] | 451 |
| C-H | [CH]=Cc1cc(C(C)=O)[nH]n1 + [H] | 466 |
| C-H | C=Cc1[c]c(C(C)=O)[nH]n1 + [H] | 503 |
| C-C | [CH]=C + CC(=O)c1c[c]n[nH]1 | 513 |

### C=Cc1cc(C(C)C)[nH]n1

| bond | radicals formed | bond dissociation enthalpy (kJ/mol) |
| --- | --- | --- |
| C-C | C=Cc1cc([CH]C)[nH]n1 + [CH3] | 320 |
| C-H | C=Cc1cc([C](C)C)[nH]n1 + [H] | 358 |
| N-H | C=CC1=N[N]C(C(C)C)=C1 + [H] | 412 |
| C-H | [CH2]C(C)c1cc(C=C)n[nH]1 + [H] | 425 |
| C-H | C=[C]c1cc(C(C)C)[nH]n1 + [H] | 448 |
| C-C | C=Cc1c[c][nH]n1 + C[CH]C | 454 |
| C-H | [CH]=Cc1cc(C(C)C)[nH]n1 + [H] | 466 |
| C-H | C=Cc1[c]c(C(C)C)[nH]n1 + [H] | 502 |
| C-C | [CH]=C + CC(C)c1c[c]n[nH]1 | 510 |